Computed heats of reaction (gas phase, 298.15 K, machine-learned potential, ±0.7 kcal/mol)

{"reaction": "CC(C)(C)C1CC(Cl)(C(C)(C)C)C(=O)O1 + Cl (hydrogen chloride) = CC(C)(C)C1CC(C(C)(C)C)C(=O)O1 + ClCl (chlorine)", "delta_h_kcal_per_mol": 28.1, "delta_g_kcal_per_mol": 27.3}
{"reaction": "OB(O)C(Cl)N=C=S + Cl (hydrogen chloride) = OB(O)CN=C=S + ClCl (chlorine)", "delta_h_kcal_per_mol": 25.0, "delta_g_kcal_per_mol": 24.2}
{"reaction": "Cc1ccc([N+](=O)[O-])c2cc(CO)[nH]c12 + O (water) = Cc1cccc2cc(CO)[nH]c12 + O[N+](=O)[O-] (nitric acid)", "delta_h_kcal_per_mol": 33.2, "delta_g_kcal_per_mol": 31.6}
{"reaction": "CSCOC(=O)CCCO = C=CCC(=O)OCSC + O (water)", "delta_h_kcal_per_mol": 11.3, "delta_g_kcal_per_mol": -1.0}